# Bond dissociation enthalpies (computed, gas phase, 298.15 K, from a machine-learned potential, ±2 kJ/mol)

## NC(=O)CNC(=O)OCCl

bond: radicals formed | bond dissociation enthalpy (kJ/mol)
N-H: [NH]C(=O)CNC(=O)OCCl + [H] | 482.7
N-H: NC(=O)C[N]C(=O)OCCl + [H] | 460.7
C-N: [NH]CC(N)=O + O=[C]OCCl | 426.7
C-N: [NH2] + O=[C]CNC(=O)OCCl | 423.1
C-H: NC(=O)CNC(=O)O[CH]Cl + [H] | 415.0
C-O: NC(=O)CN[C]=O + [O]CCl | 405.2
C-N: [CH2]C(N)=O + [NH]C(=O)OCCl | 397.6
C-H: NC(=O)[CH]NC(=O)OCCl + [H] | 365.6
C-O: NC(=O)CNC([O])=O + [CH2]Cl | 365.4
C-C: N[C]=O + [CH2]NC(=O)OCCl | 349.8
C-Cl: [CH2]OC(=O)NCC(N)=O + [Cl] | 347.3

## NC(=O)CNC(=O)OCF

C-F: [CH2]OC(=O)NCC(N)=O + [F] | 484.1
N-H: [NH]C(=O)CNC(=O)OCF + [H] | 474.5
N-H: NC(=O)C[N]C(=O)OCF + [H] | 461.2
C-H: NC(=O)CNC(=O)O[CH]F + [H] | 428.2
C-N: [NH]CC(N)=O + O=[C]OCF | 424.5
C-N: [NH2] + O=[C]CNC(=O)OCF | 422.7
C-O: NC(=O)CNC([O])=O + [CH2]F | 398.3
C-O: NC(=O)CN[C]=O + [O]CF | 398.1
C-N: [CH2]C(N)=O + [NH]C(=O)OCF | 397.7
C-H: NC(=O)[CH]NC(=O)OCF + [H] | 365.7
C-C: N[C]=O + [CH2]NC(=O)OCF | 343.9

## NC(=O)COC(=O)NCC(=O)O

N-H: [NH]C(=O)COC(=O)NCC(=O)O + [H] | 481.2
O-H: NC(=O)COC(=O)NCC([O])=O + [H] | 469.2
C-O: NC(=O)COC(=O)NC[C]=O + [OH] | 464.6
N-H: NC(=O)COC(=O)[N]CC(=O)O + [H] | 455.4
C-N: NC(=O)CO[C]=O + [NH]CC(=O)O | 433.5
C-N: [NH2] + O=[C]COC(=O)NCC(=O)O | 423.5
C-O: NC(=O)C[O] + O=[C]NCC(=O)O | 414.7
C-H: NC(=O)[CH]OC(=O)NCC(=O)O + [H] | 396.6
C-N: [NH]C(=O)OCC(N)=O + [CH2]C(=O)O | 391.0
C-C: [CH2]NC(=O)OCC(N)=O + O=[C]O | 365.3
C-C: N[C]=O + [CH2]OC(=O)NCC(=O)O | 364.5
C-O: [CH2]C(N)=O + [O]C(=O)NCC(=O)O | 363.7
C-H: NC(=O)COC(=O)N[CH]C(=O)O + [H] | 359.8